**Conformers (computed, isolated molecules, atoms numbered as in the SMILES, hydrogens last, from a machine-learned potential, ±0.1 kcal/mol)**

**C/C(=C/S)[N+](=O)[O-]**

conformer  shape                               ΔE (kcal/mol)
1          C2-C3-S4-H12 1°; C1-C2-N5-O6 179°   0.00
2          C2-C3-S4-H12 180°; C1-C2-N5-O6 88°  5.86

**CC(=O)CCC(OC(C)=O)OC(C)=O**

conformer  shape                                                                                       ΔE (kcal/mol)
1          C1-C2-C4-C5 -58°; C2-C4-C5-C6 -68°; C4-C5-C6-O7 179°; C5-C6-O7-C8 90°; C6-O7-C8-C9 172°     0.00
2          C1-C2-C4-C5 -163°; C2-C4-C5-C6 80°; C4-C5-C6-O7 -79°; C5-C6-O7-C8 94°; C6-O7-C8-C9 -177°    0.06
3          C1-C2-C4-C5 49°; C2-C4-C5-C6 75°; C4-C5-C6-O7 -53°; C5-C6-O7-C8 114°; C6-O7-C8-C9 176°      0.75
4          C1-C2-C4-C5 176°; C2-C4-C5-C6 -65°; C4-C5-C6-O7 -52°; C5-C6-O7-C8 171°; C6-O7-C8-C9 179°    1.16
5          C1-C2-C4-C5 89°; C2-C4-C5-C6 -178°; C4-C5-C6-O7 -60°; C5-C6-O7-C8 -164°; C6-O7-C8-C9 -179°  1.49